Conformers (computed, isolated molecules, atoms numbered as in the SMILES, hydrogens last, ±0.004 eV)

COC(=O)CNC(=O)NCC#N:

conformer: shape | relative energy (eV)
1: C1-O2-C3-O4 0°; O2-C3-C5-N6 174°; C3-C5-N6-C7 161°; C5-N6-C7-O8 9°; N6-C7-N9-C10 -166° | 0.000
2: C1-O2-C3-O4 -1°; O2-C3-C5-N6 175°; C3-C5-N6-C7 157°; C5-N6-C7-O8 10°; N6-C7-N9-C10 -169° | 0.024
3: C1-O2-C3-O4 0°; O2-C3-C5-N6 -172°; C3-C5-N6-C7 81°; C5-N6-C7-O8 13°; N6-C7-N9-C10 -170° | 0.043

COC(=O)CNC(=O)NCC(C)=O:

1: C1-O2-C3-O4 0°; O2-C3-C5-N6 -174°; C3-C5-N6-C7 -159°; C5-N6-C7-O8 -11°; N6-C7-N9-C10 169° | 0.000
2: C1-O2-C3-O4 0°; O2-C3-C5-N6 174°; C3-C5-N6-C7 170°; C5-N6-C7-O8 5°; N6-C7-N9-C10 -166° | 0.030
3: C1-O2-C3-O4 0°; O2-C3-C5-N6 169°; C3-C5-N6-C7 -80°; C5-N6-C7-O8 -12°; N6-C7-N9-C10 166° | 0.046
4: C1-O2-C3-O4 1°; O2-C3-C5-N6 -173°; C3-C5-N6-C7 -160°; C5-N6-C7-O8 -10°; N6-C7-N9-C10 174° | 0.088
5: C1-O2-C3-O4 0°; O2-C3-C5-N6 -175°; C3-C5-N6-C7 -156°; C5-N6-C7-O8 -11°; N6-C7-N9-C10 15° | 0.097

COC(=O)CNC(=O)NCC(C)C:

1: C1-O2-C3-O4 0°; O2-C3-C5-N6 167°; C3-C5-N6-C7 -79°; C5-N6-C7-O8 -13°; N6-C7-N9-C10 171° | 0.000
2: C1-O2-C3-O4 1°; O2-C3-C5-N6 -174°; C3-C5-N6-C7 -153°; C5-N6-C7-O8 -11°; N6-C7-N9-C10 172° | 0.004
3: C1-O2-C3-O4 1°; O2-C3-C5-N6 167°; C3-C5-N6-C7 -77°; C5-N6-C7-O8 -14°; N6-C7-N9-C10 171° | 0.010
4: C1-O2-C3-O4 1°; O2-C3-C5-N6 -178°; C3-C5-N6-C7 -133°; C5-N6-C7-O8 -13°; N6-C7-N9-C10 177° | 0.012
5: C1-O2-C3-O4 1°; O2-C3-C5-N6 167°; C3-C5-N6-C7 -76°; C5-N6-C7-O8 -15°; N6-C7-N9-C10 173° | 0.020

COC(=O)CNC(=O)NCC(N)=O:

1: C1-O2-C3-O4 -1°; O2-C3-C5-N6 172°; C3-C5-N6-C7 163°; C5-N6-C7-O8 8°; N6-C7-N9-C10 -175°; hydrogen bond N12-H···O8 2.03 Å | 0.000
2: C1-O2-C3-O4 0°; O2-C3-C5-N6 172°; C3-C5-N6-C7 -83°; C5-N6-C7-O8 -14°; N6-C7-N9-C10 176°; hydrogen bond N12-H···O8 2.04 Å | 0.016
3: C1-O2-C3-O4 0°; O2-C3-C5-N6 169°; C3-C5-N6-C7 -76°; C5-N6-C7-O8 -16°; N6-C7-N9-C10 171° | 0.062
4: C1-O2-C3-O4 0°; O2-C3-C5-N6 176°; C3-C5-N6-C7 166°; C5-N6-C7-O8 -167°; N6-C7-N9-C10 174°; hydrogen bond N12-H···O8 2.01 Å | 0.089
5: C1-O2-C3-O4 2°; O2-C3-C5-N6 -143°; C3-C5-N6-C7 -88°; C5-N6-C7-O8 -148°; N6-C7-N9-C10 174°; hydrogen bond N9-H···O4 1.98 Å; hydrogen bond N12-H···O8 2.01 Å | 0.093